## Bonds broken and formed (computed, isolated molecules, 298.15 K, bond dissociation enthalpies in kcal/mol, machine-learned potential, ±0.5 kcal/mol)

CC1CCC(S)CC1 + ammonia, N -> NC1CCC(S)CC1 + methane, C; broken C-C in CC1CCC(S)CC1 89.4, N-H in ammonia, N 107.2; formed C-N in NC1CCC(S)CC1 86.8, C-H in methane, C 104.7; ΔH 196.6 - 191.5 = 5.1 kcal/mol

CC(CN)CCC(=O)O + hydrogen, [H][H] -> methane, C + NCCCCC(=O)O; broken C-C in CC(CN)CCC(=O)O 89.1, H-H in hydrogen, [H][H] 104.1; formed C-H in methane, C 104.7, C-H in NCCCCC(=O)O 99.5; ΔH 193.2 - 204.2 = -11.0 kcal/mol